# Computed bonds broken and formed (gas phase, 298.15 K, bond dissociation enthalpies in kcal/mol, ±0.5 kcal/mol)

CC(=O)CC(CCBr)C(F)(F)F + methane, C -> 2-butanone, CCC(C)=O + FC(F)(F)CCCBr
Broken: C-C in CC(=O)CC(CCBr)C(F)(F)F 84.9, C-H in methane, C 104.7
Formed: C-C in 2-butanone, CCC(C)=O 84.6, C-H in FC(F)(F)CCCBr 102.5
ΔH = 189.6 - 187.1 = 2.5 kcal/mol

Cc1nc(N)c[nH]1 + chloromethane, CCl -> Cc1c[nH]c(C)n1 + NCl
Broken: C-N in Cc1nc(N)c[nH]1 108.0, C-Cl in chloromethane, CCl 83.6
Formed: C-C in Cc1c[nH]c(C)n1 109.5, N-Cl in NCl 61.3
ΔH = 191.6 - 170.8 = 20.8 kcal/mol